**Tautomeric equilibria, computed (gas phase, 298.15 K, ±2 kJ/mol)**

tautomer A	tautomer B	ΔH (A to B) (kJ/mol)	ΔG (A to B) (kJ/mol)
C=C(O)c1cccc(=S)[nH]1	CC(=O)c1cccc(S)n1	-58	-62
C=C(O)c1cccc(S)n1	CC(=O)c1cccc(S)n1	-36	-39
CC(=O)c1cccc(=S)[nH]1	CC(=O)c1cccc(S)n1	-5	-7
C=C(O)c1cccc([N+](=O)[O-])n1	CC(=O)c1cccc([N+](=O)[O-])n1	-35	-38
CC(C)(C)c1cccc(C(=N)O)n1	CC(C)(C)c1cccc(C(N)=O)n1	-50	-53
CC(C)(C)C1=CC=CC(=Cc2ccccc2)N1	CC(C)(C)c1cccc(Cc2ccccc2)n1	-73	-72